**Enthalpies of homolysis of CS(=O)(=O)C=CC=C=O (computed, isolated molecules, 298.15 K, ±2 kJ/mol)**

bond  radicals formed                              enthalpy of homolysis (kJ/mol)
C-S   methyl radical, [CH3] + O=C=CC=C[S](=O)=O    300.6
C-S   C[S](=O)=O + [CH]=CC=C=O                     349.7
C-C   [CH]=CS(C)(=O)=O + [CH]=C=O                  456.6
C-H   [CH2]S(=O)(=O)C=CC=C=O + hydrogen atom, [H]  433.8
C-H   CS(=O)(=O)[C]=CC=C=O + hydrogen atom, [H]    471.2
C-H   CS(=O)(=O)C=[C]C=C=O + hydrogen atom, [H]    445.2
C-H   CS(=O)(=O)C=C[C]=C=O + hydrogen atom, [H]    423.5